# Electron affinities of radicals, calculated (gas phase, 298.15 K, ±0.4 kcal/mol)

{"radical": "CS(=O)[C](O)S", "anion": "CS(=O)[C-](O)S", "electron_affinity_kcal_per_mol": 39.7}
{"radical": "[CH2]S(=O)C(O)S", "anion": "[CH2-]S(=O)C(O)S", "electron_affinity_kcal_per_mol": 54.1}
{"radical": "CS(=O)C(O)[S]", "anion": "CS(=O)C(O)[S-]", "electron_affinity_kcal_per_mol": 69.4}